**Computed reaction enthalpies from bond strengths (isolated molecules, 298.15 K, bond dissociation enthalpies in kJ/mol, ±2 kJ/mol)**

COC(=O)CC(=NC[N+](=O)[O-])OC + N → CON + COC(CC=O)=NC[N+](=O)[O-]: ΔH 263.6 kJ/mol
  broken: O-C in COC(=O)CC(=NC[N+](=O)[O-])OC 422.4, N-H in N 448.6
  formed: O-N in CON 231.3, C-H in COC(CC=O)=NC[N+](=O)[O-] 376.1